## Conformers (computed, isolated molecules, atoms numbered as in the SMILES, hydrogens last, from a machine-learned potential, ±0.1 kcal/mol)

### Cc1cc(-c2ccco2)n[nH]1

conformer	shape	relative energy (kcal/mol)
1	C3-C4-C5-C6 179°	0.00
2	C3-C4-C5-C6 0°	1.47

### CC(=O)CCc1cccc(N)c1

conformer	shape	relative energy (kcal/mol)
1	C1-C2-C4-C5 116°; C2-C4-C5-C6 -63°; C4-C5-C6-C7 -86°; C9-C10-N11-H23 -28°	0.00
2	C1-C2-C4-C5 -111°; C2-C4-C5-C6 62°; C4-C5-C6-C7 -94°; C9-C10-N11-H23 -156°	0.28
3	C1-C2-C4-C5 179°; C2-C4-C5-C6 179°; C4-C5-C6-C7 -90°; C9-C10-N11-H23 -156°	0.42
4	C1-C2-C4-C5 -149°; C2-C4-C5-C6 73°; C4-C5-C6-C7 -93°; C9-C10-N11-H23 26°	0.54
5	C1-C2-C4-C5 47°; C2-C4-C5-C6 52°; C4-C5-C6-C7 -149°; C9-C10-N11-H23 156°	1.04

### O=C(CBr)Nc1cccc(O)c1

conformer	shape	relative energy (kcal/mol)
1	O1-C2-C3-Br4 179°; O1-C2-N5-C6 0°; C2-N5-C6-C7 180°; C9-C10-O11-H19 -180°	0.00
2	O1-C2-C3-Br4 177°; O1-C2-N5-C6 0°; C2-N5-C6-C7 -180°; C9-C10-O11-H19 0°	0.88
3	O1-C2-C3-Br4 81°; O1-C2-N5-C6 176°; C2-N5-C6-C7 -128°; C9-C10-O11-H19 179°	5.10
4	O1-C2-C3-Br4 81°; O1-C2-N5-C6 176°; C2-N5-C6-C7 50°; C9-C10-O11-H19 0°	5.42

### CC(=O)Oc1cc(C(C)(C)C)no1

conformer	shape	relative energy (kcal/mol)
1	C1-C2-O4-C5 180°; C2-O4-C5-C6 1°; C6-C7-C8-C9 179°	0.00
2	C1-C2-O4-C5 -180°; C2-O4-C5-C6 0°; C6-C7-C8-C9 1°	0.88
3	C1-C2-O4-C5 -177°; C2-O4-C5-C6 -103°; C6-C7-C8-C9 178°	1.45
4	C1-C2-O4-C5 5°; C2-O4-C5-C6 -115°; C6-C7-C8-C9 -58°	4.06
5	C1-C2-O4-C5 -3°; C2-O4-C5-C6 112°; C6-C7-C8-C9 6°	4.89

### CSC1CCN(C2CC2)CC1

conformer	shape	relative energy (kcal/mol)
1	C1-S2-C3-C4 -164°; C5-N6-C7-C8 84°; S2 on C3 axial; C7 on N6 equatorial	0.00
2	C1-S2-C3-C4 -166°; C5-N6-C7-C8 -82°; S2 on C3 axial; C7 on N6 axial	2.63
3	C1-S2-C3-C4 -72°; C5-N6-C7-C8 -147°; S2 on C3 axial; C7 on N6 equatorial	4.33
4	C1-S2-C3-C4 73°; C5-N6-C7-C8 -84°	5.14
5	C1-S2-C3-C4 -56°; C5-N6-C7-C8 -84°	5.81

### C=CCc1nccc(F)n1

conformer	shape	relative energy (kcal/mol)
1	C1-C2-C3-C4 -117°; C2-C3-C4-N5 110°	0.00
2	C1-C2-C3-C4 1°; C2-C3-C4-N5 -90°	0.79